Bond lengths and angles (calculated, isolated molecules, atoms numbered as in the SMILES, hydrogens last)

**C=CC/C=C\S**

bond,length (Å)
C1=C2,1.332
C2-C3,1.507
C3-C4,1.497
C4=C5,1.337
C5-S6,1.754
C1-H7,1.082
C1-H8,1.080
C2-H9,1.085
C3-H10,1.095
C3-H11,1.092
C4-H12,1.083
C5-H13,1.081
S6-H14,1.338

angle,value (degrees)
C1-C2-C3,125.7
C2-C3-C4,115.6
C3-C4-C5,125.2
C4-C5-S6,127.2

**CC#C/C=C/S**

bond,length (Å)
C1-C2,1.459
C2#C3,1.209
C3-C4,1.423
C4=C5,1.342
C5-S6,1.745
C1-H7,1.089
C1-H8,1.088
C1-H9,1.089
C4-H10,1.083
C5-H11,1.082
S6-H12,1.338

angle,value (degrees)
C1-C2-C3,179.6
C2-C3-C4,178.6
C3-C4-C5,122.5
C4-C5-S6,126.8